Geometry, calculated (gas phase, Å, at the energy minimum):

34
C11H13BrFN4O2PS
C -2.898 4.030 -2.081
H -0.944 1.347 0.665
H -3.547 1.184 -0.142
H -2.586 3.947 -3.122
Br 4.389 0.463 2.067
H -3.998 1.219 -1.859
H 2.071 1.207 0.377
C 1.982 -0.706 1.130
C -1.900 3.340 -1.155
H -3.892 3.595 -1.993
H 1.992 -0.823 -1.613
N -0.634 1.152 -0.278
P -1.619 1.586 -1.613
C 2.546 -3.250 1.932
C 3.181 -0.936 1.772
C -0.939 -1.888 -0.407
N -0.037 -1.157 0.244
S 1.028 0.020 -2.019
C 0.388 0.186 -0.292
C 1.331 -3.043 1.276
F 2.870 -4.492 2.337
O 0.519 -4.107 1.089
H -0.238 -3.870 0.541
N 1.427 0.490 0.678
C 3.466 -2.241 2.184
H 4.661 -3.448 3.009
O 4.633 -2.506 2.811
C 1.083 -1.739 0.885
N -1.749 -2.555 -0.910
H -2.237 3.398 -0.116
C -3.245 0.881 -1.147
H -0.928 3.832 -1.211
H -3.197 -0.205 -1.199
H -2.979 5.088 -1.839
SMILES: CC[P@](C)N[C@@]1(S)Nc2c(Br)c(O)c(F)c(O)c2N1C#N

24
C6H13N4P
C -0.665 -2.021 -2.236
H -0.854 0.950 -2.346
H -1.578 -2.226 -1.677
C 1.186 0.345 1.592
H 1.451 3.432 2.059
N 0.084 1.996 2.488
H -0.155 1.438 -0.820
C -2.058 0.444 -0.615
H 1.371 -1.731 1.995
C 1.955 1.464 1.406
H -0.522 -1.593 0.602
N 0.053 0.716 2.257
H -0.122 -2.954 -2.371
P 0.424 -0.823 -1.385
H 2.372 -1.150 0.669
C -0.714 0.635 -1.307
N 1.235 2.455 1.977
H -0.934 -1.630 -3.218
C 1.390 -1.065 1.133
H -2.643 1.363 -0.648
N 0.392 -1.523 0.173
H 2.903 1.628 0.928
H -1.924 0.188 0.436
H -2.650 -0.338 -1.091
SMILES: CC[P@](C)NCc1c[nH]nn1